**Isomers (calculated, isolated molecules, 298.15 K)**

**C10H13N2O3P (±3 kJ/mol)**

isomer: enthalpy above the lowest of these (kJ/mol)
- CP(C)/C(Cc1ccc([N+](=O)[O-])cc1)=N/O: 11.7
- CP(C)C/C(=N\O)c1ccc([N+](=O)[O-])cc1: 0.0

**C8H13ClO (±1.9 kJ/mol)**

- CC(C)(C)C(=C=O)CCCl: 0.0
- C=C[C@@H](CC)OC/C=C\Cl: 91.8
- C=C(Cl)CO/C=C/C(C)C: 75.4
- C=C[C@@H](CO)C[C@@H](Cl)C=C: 57.2

**C10H14BNO2 (±3 kJ/mol)**

- Nc1ccc([C@@H]2CC[C@H]2B(O)O)cc1: 61.8
- OB(O)[C@@H]1CCNc2ccccc2C1: 0.0

**C11H21FS2 (±1 kJ/mol)**

- CS[C@@]1(F)CCC[C@H](C(C)(C)C)CS1: 2.3
- CS[C@@]1(F)CCC[C@@H](C(C)(C)C)CS1: 0.0

**C6H9F3NOP (±2 kJ/mol)**

- CP(C)[C@@H](C#N)COC(F)(F)F: 16.3
- CP(C)[C@@H]1C(=O)N[C@H]1C(F)(F)F: 0.0

**C14H12FN (±1.1 kJ/mol)**

- N#Cc1ccc(/C=C/C=C\C=C/CF)cc1: 14.6
- N#Cc1ccc(/C=C/C=C\C=C\CF)cc1: 5.4
- N#Cc1ccc(/C=C/C=C/C=C/CF)cc1: 0.0
- N#Cc1ccc(/C=C/C=C/C=C\CF)cc1: 7.4

**C13H21ClN2O4S (±1.3 kJ/mol)**

- CN([C@@H]1CCCS1)[C@@]12CC[C@@H](Cl)[C@H]1[C@@](O)(C(=O)O)NCO2: 36.8
- CN([C@@H]1CCCS1)[C@@]12CC[C@H](Cl)[C@H]1[C@](O)(C(=O)O)NCO2: 21.8
- CN([C@@H]1CCCS1)[C@@]12CC[C@H](Cl)[C@@H]1[C@@](O)(C(=O)O)NCO2: 9.0
- CN([C@@H]1CCCS1)[C@@]12CC[C@H](Cl)[C@@H]1[C@](O)(C(=O)O)NCO2: 0.0

**C12H12N4O (±1.1 kJ/mol)**

- C#Cc1ccnc(/C=C/[C@@H]2CCN(C=O)N2)n1: 0.0
- C#Cc1ccnc(/C=C\[C@@H]2CCN(C=O)N2)n1: 4.1